Bond strengths (calculated, isolated molecules, 298.15 K, from a machine-learned potential, ±2 kJ/mol)

CCNC(=O)OCOC(C)=O:

bond: radicals formed | bond dissociation enthalpy (kJ/mol)
C-C: [CH3] (methyl radical) + [CH2]NC(=O)OCOC(C)=O | 350.8
C-N: [CH2]C (ethyl radical) + CC(=O)OCOC([NH])=O | 406.1
C-N: CC[NH] + CC(=O)OCO[C]=O | 428.3
C-O: CCN[C]=O + CC(=O)OC[O] | 402.3
C-O: CCNC([O])=O + [CH2]OC(C)=O | 377.5
C-O: [CH2]OC(=O)NCC + CC([O])=O | 375.3
C-O: CCNC(=O)OC[O] + C[C]=O (acetyl radical) | 401.4
C-C: CCNC(=O)OCO[C]=O + [CH3] (methyl radical) | 392.6
C-H: [CH2]CNC(=O)OCOC(C)=O + [H] (hydrogen atom) | 426.5
C-H: C[CH]NC(=O)OCOC(C)=O + [H] (hydrogen atom) | 389.6
N-H: CC[N]C(=O)OCOC(C)=O + [H] (hydrogen atom) | 452.4
C-H: CCNC(=O)O[CH]OC(C)=O + [H] (hydrogen atom) | 420.9
C-H: [CH2]C(=O)OCOC(=O)NCC + [H] (hydrogen atom) | 412.2

CS(=O)(=O)COC(=O)c1cccc(C=O)c1:

C-S: [CH3] (methyl radical) + O=Cc1cccc(C(=O)OC[S](=O)=O)c1 | 301.5
C-S: C[S](=O)=O + [CH2]OC(=O)c1cccc(C=O)c1 | 279.0
C-O: [CH2]S(C)(=O)=O + [O]C(=O)c1cccc(C=O)c1 | 368.6
C-O: CS(=O)(=O)C[O] + O=[C]c1cccc(C=O)c1 | 420.2
C-C: CS(=O)(=O)CO[C]=O + O=Cc1c[c]ccc1 | 455.3
C-C: CS(=O)(=O)COC(=O)c1c[c]ccc1 + [CH]=O (formyl radical) | 412.8
C-H: [CH2]S(=O)(=O)COC(=O)c1cccc(C=O)c1 + [H] (hydrogen atom) | 436.8
C-H: CS(=O)(=O)[CH]OC(=O)c1cccc(C=O)c1 + [H] (hydrogen atom) | 422.5
C-H: CS(=O)(=O)COC(=O)c1[c]ccc(C=O)c1 + [H] (hydrogen atom) | 478.6
C-H: CS(=O)(=O)COC(=O)c1c[c]cc(C=O)c1 + [H] (hydrogen atom) | 474.7
C-H: CS(=O)(=O)COC(=O)c1cc[c]c(C=O)c1 + [H] (hydrogen atom) | 477.4
C-H: CS(=O)(=O)COC(=O)c1cccc([C]=O)c1 + [H] (hydrogen atom) | 382.9
C-H: CS(=O)(=O)COC(=O)c1[c]c(C=O)ccc1 + [H] (hydrogen atom) | 480.5

Oc1nc2ccc(Br)cc2[nH]1:

C-O: [OH] (hydroxyl radical) + Brc1ccc2n[c][nH]c2c1 | 506.5
C-Br: Oc1nc2cc[c]cc2[nH]1 + [Br] (bromine atom) | 344.7
O-H: [O]c1nc2ccc(Br)cc2[nH]1 + [H] (hydrogen atom) | 340.8
C-H: Oc1nc2[c]cc(Br)cc2[nH]1 + [H] (hydrogen atom) | 480.0
C-H: Oc1nc2c[c]c(Br)cc2[nH]1 + [H] (hydrogen atom) | 478.2
C-H: Oc1nc2ccc(Br)[c]c2[nH]1 + [H] (hydrogen atom) | 480.7
N-H: OC1=Nc2ccc(Br)cc2[N]1 + [H] (hydrogen atom) | 393.3

C=CC=C(CC=C)C(=O)N(C)C:

C-C: [CH]=C (vinyl radical) + [CH]=C(CC=C)C(=O)N(C)C | 487.1
C-C: C=CC=[C]C(=O)N(C)C + [CH2]C=C (allyl radical) | 348.6
C-C: [CH2]C(=CC=C)C(=O)N(C)C + [CH]=C (vinyl radical) | 345.9
C-C: C=CC=[C]CC=C + CN(C)[C]=O | 397.3
C-N: C=CC=C([C]=O)CC=C + C[N]C | 370.1
C-N: C=CC=C(CC=C)C(=O)[N]C + [CH3] (methyl radical) | 363.1
C-H: [CH]=CC=C(CC=C)C(=O)N(C)C + [H] (hydrogen atom) | 469.2
C-H: C=[C]C=C(CC=C)C(=O)N(C)C + [H] (hydrogen atom) | 416.8
C-H: C=C[C]=C(CC=C)C(=O)N(C)C + [H] (hydrogen atom) | 426.6
C-H: C=C[CH]C(=CC=C)C(=O)N(C)C + [H] (hydrogen atom) | 308.3
C-H: C=[C]CC(=CC=C)C(=O)N(C)C + [H] (hydrogen atom) | 452.2
C-H: [CH]=CCC(=CC=C)C(=O)N(C)C + [H] (hydrogen atom) | 466.3
C-H: [CH2]N(C)C(=O)C(=CC=C)CC=C + [H] (hydrogen atom) | 389.5

CC(=O)OCOC(=O)CC=O:

C-C: [CH3] (methyl radical) + O=[C]OCOC(=O)CC=O | 402.1
C-O: C[C]=O (acetyl radical) + [O]COC(=O)CC=O | 406.7
C-O: CC([O])=O + [CH2]OC(=O)CC=O | 378.2
C-O: [CH2]OC(C)=O + [O]C(=O)CC=O | 385.0
C-O: CC(=O)OC[O] + O=[C]CC=O | 406.4
C-C: CC(=O)OCO[C]=O + [CH2]C=O | 356.1
C-C: [CH2]C(=O)OCOC(C)=O + [CH]=O (formyl radical) | 326.7
C-H: [CH2]C(=O)OCOC(=O)CC=O + [H] (hydrogen atom) | 415.5
C-H: CC(=O)O[CH]OC(=O)CC=O + [H] (hydrogen atom) | 427.5
C-H: CC(=O)OCOC(=O)[CH]C=O + [H] (hydrogen atom) | 383.1
C-H: CC(=O)OCOC(=O)C[C]=O + [H] (hydrogen atom) | 375.9

C=Cc1ccc(P(=O)(O)O)o1:

C-C: [CH]=C (vinyl radical) + O=P(O)(O)c1cc[c]o1 | 528.1
C-P: C=Cc1cc[c]o1 + O=[P](O)O | 454.8
O-P: C=Cc1ccc([P](=O)O)o1 + [OH] (hydroxyl radical) | 505.0
C-H: [CH]=Cc1ccc(P(=O)(O)O)o1 + [H] (hydrogen atom) | 472.6
C-H: C=[C]c1ccc(P(=O)(O)O)o1 + [H] (hydrogen atom) | 436.6
C-H: C=Cc1[c]cc(P(=O)(O)O)o1 + [H] (hydrogen atom) | 503.4
C-H: C=Cc1c[c]c(P(=O)(O)O)o1 + [H] (hydrogen atom) | 506.4
O-H: C=Cc1ccc(P([O])(=O)O)o1 + [H] (hydrogen atom) | 452.4

CCc1cscc1C(C)=O:

C-C: [CH3] (methyl radical) + [CH2]c1cscc1C(C)=O | 329.0
C-C: [CH2]C (ethyl radical) + CC(=O)c1[c]csc1 | 439.1
C-C: CCc1[c]csc1 + C[C]=O (acetyl radical) | 421.7
C-C: CCc1cscc1[C]=O + [CH3] (methyl radical) | 352.8
C-H: [CH2]Cc1cscc1C(C)=O + [H] (hydrogen atom) | 426.3
C-H: C[CH]c1cscc1C(C)=O + [H] (hydrogen atom) | 368.5
C-H: CCc1[c]scc1C(C)=O + [H] (hydrogen atom) | 491.9
C-H: CCc1cs[c]c1C(C)=O + [H] (hydrogen atom) | 488.6
C-H: [CH2]C(=O)c1cscc1CC + [H] (hydrogen atom) | 405.5

C(=CC1CC1)CCc1ccccc1:

C-C: [CH]=CCCc1ccccc1 + [CH]1CC1 | 466.4
C-C: [CH]=CC1CC1 + [CH2]Cc1ccccc1 | 427.2
C-C: [CH2]C=CC1CC1 + [CH2]c1ccccc1 (benzyl radical) | 260.5
C-C: [CH2]CC=CC1CC1 + [c]1ccccc1 (phenyl radical) | 437.3
C-H: [C](=CC1CC1)CCc1ccccc1 + [H] (hydrogen atom) | 453.1
C-H: [C](=CCCc1ccccc1)C1CC1 + [H] (hydrogen atom) | 448.8
C-H: C(=C[C]1CC1)CCc1ccccc1 + [H] (hydrogen atom) | 401.9
C-H: [CH]1CC1C=CCCc1ccccc1 + [H] (hydrogen atom) | 453.3
C-H: [CH](C=CC1CC1)Cc1ccccc1 + [H] (hydrogen atom) | 362.7
C-H: [CH](CC=CC1CC1)c1ccccc1 + [H] (hydrogen atom) | 375.8
C-H: [c]1ccccc1CCC=CC1CC1 + [H] (hydrogen atom) | 471.3
C-H: [c]1cccc(CCC=CC2CC2)c1 + [H] (hydrogen atom) | 470.2
C-H: [c]1ccc(CCC=CC2CC2)cc1 + [H] (hydrogen atom) | 471.7